Bond dissociation enthalpy by substituent, calculated (gas phase, 298.15 K, from a machine-learned potential, ±2 kJ/mol)

substituent: molecule; product; bond dissociation enthalpy (kJ/mol)
mercapto: SC1CCN(S)C1; SC1[CH]CN(S)C1 + [H]; 406.2
chloro: SN1CCC(Cl)C1; SN1C[CH]C(Cl)C1 + [H]; 407.1
tert-butyl: CC(C)(C)C1CCN(S)C1; CC(C)(C)C1[CH]CN(S)C1 + [H]; 408.0
H: SN1CCCC1; SN1C[CH]CC1 + [H]; 408.5
carbamoyl: NC(=O)C1CCN(S)C1; NC(=O)C1[CH]CN(S)C1 + [H]; 408.7
methyl: CC1CCN(S)C1; CC1[CH]CN(S)C1 + [H]; 408.9
vinyl: C=CC1CCN(S)C1; C=CC1[CH]CN(S)C1 + [H]; 409.2
benzyl: SN1CCC(Cc2ccccc2)C1; SN1C[CH]C(Cc2ccccc2)C1 + [H]; 409.3
hydroxy: OC1CCN(S)C1; OC1[CH]CN(S)C1 + [H]; 412.1
acetamido: CC(=O)NC1CCN(S)C1; CC(=O)NC1[CH]CN(S)C1 + [H]; 412.5
trifluoromethyl: FC(F)(F)C1CCN(S)C1; FC(F)(F)C1[CH]CN(S)C1 + [H]; 414.7
acetoxy: CC(=O)OC1CCN(S)C1; CC(=O)OC1[CH]CN(S)C1 + [H]; 416.2

methyl: CCCCCCC(N)=O; [CH2]CCC + [CH2]CC(N)=O; 371.5
isopropyl: CC(C)CCCCCC(N)=O; [CH2]CCC(C)C + [CH2]CC(N)=O; 373.8
carboxy: NC(=O)CCCCCC(=O)O; [CH2]CC(N)=O + [CH2]CCC(=O)O; 375.6
trifluoromethyl: NC(=O)CCCCCC(F)(F)F; [CH2]CC(N)=O + [CH2]CCC(F)(F)F; 376.0
bromo: NC(=O)CCCCCBr; [CH2]CC(N)=O + [CH2]CCBr; 376.7
amino: NCCCCCC(N)=O; [CH2]CCN + [CH2]CC(N)=O; 378.3
methoxycarbonyl: COC(=O)CCCCCC(N)=O; [CH2]CCC(=O)OC + [CH2]CC(N)=O; 378.5
benzyl: NC(=O)CCCCCCc1ccccc1; [CH2]CC(N)=O + [CH2]CCCc1ccccc1; 378.5
cyano: N#CCCCCCC(N)=O; [CH2]CCC#N + [CH2]CC(N)=O; 381.0
formyl: NC(=O)CCCCCC=O; [CH2]CC(N)=O + [CH2]CCC=O; 382.1
acetyl: CC(=O)CCCCCC(N)=O; [CH2]CCC(C)=O + [CH2]CC(N)=O; 384.7
methylsulfonyl: CS(=O)(=O)CCCCCC(N)=O; [CH2]CCS(C)(=O)=O + [CH2]CC(N)=O; 385.6

acetamido: CC(=O)NCNc1cccc(F)c1; CC(=O)NCNc1[c]c(F)ccc1 + [H]; 478.3
dimethylamino: CN(C)CNc1cccc(F)c1; CN(C)CNc1[c]c(F)ccc1 + [H]; 481.6
hydroxymethyl: OCCNc1cccc(F)c1; OCCNc1[c]c(F)ccc1 + [H]; 481.7
cyano: N#CCNc1cccc(F)c1; N#CCNc1[c]c(F)ccc1 + [H]; 482.0
ethyl: CCCNc1cccc(F)c1; CCCNc1[c]c(F)ccc1 + [H]; 482.3
cyclopropyl: Fc1cccc(NCC2CC2)c1; Fc1[c]c(NCC2CC2)ccc1 + [H]; 482.4
methyl: CCNc1cccc(F)c1; CCNc1[c]c(F)ccc1 + [H]; 482.8
nitro: O=[N+]([O-])CNc1cccc(F)c1; O=[N+]([O-])CNc1[c]c(F)ccc1 + [H]; 482.8
formyl: O=CCNc1cccc(F)c1; O=CCNc1[c]c(F)ccc1 + [H]; 483.0
H: CNc1cccc(F)c1; CNc1[c]c(F)ccc1 + [H]; 483.1
fluoro: FCNc1cccc(F)c1; FCNc1[c]c(F)ccc1 + [H]; 483.9
carbamoyl: NC(=O)CNc1cccc(F)c1; NC(=O)CNc1[c]c(F)ccc1 + [H]; 485.1